Isomers, computed (gas phase, 298.15 K):

C10H9BrN2 (±0.6 kcal/mol)

isomer,relative enthalpy (kcal/mol)
Brc1cc(Cc2ccccc2)n[nH]1,12.3
Brc1nc(Cc2ccccc2)c[nH]1,0.0

C13H8F3N3O (±0.3 kcal/mol)

isomer,relative enthalpy (kcal/mol)
FC(F)(F)c1ccccc1/C=C\c1nnnc2c1OC2,2.5
FC(F)(F)c1ccccc1/C=C/c1nnnc2c1OC2,0.0

C14H13F4NO3 (±0.3 kcal/mol)

isomer,relative enthalpy (kcal/mol)
O=C(Cc1ncccc1OC(F)(F)F)[C@]1(F)CO[C@H]2CC[C@@H]21,24.7
O=C(Cc1ncccc1OC(F)(F)F)[C@]1(F)CO[C@H]2CC[C@H]21,1.7
O=C(Cc1ncccc1OC(F)(F)F)[C@]1(F)CO[C@@H]2CC[C@@H]21,0.0

C18H27N3O2S (±1 kcal/mol)

isomer,relative enthalpy (kcal/mol)
CC(=O)N1CC[C@H]2[C@@H](/C=C/CN(C)[C@H]3CS[C@H](C#N)O3)CCC[C@H]21,42.0
C(=C\[C@H]1CCC[C@H](C[C@]23OCCC[C@H]2CCO3)S1)/Cc1nnc[nH]1,36.0
NNc1cc[nH]c1OC(=O)[C@H]1SCC[C@H]2C[C@H]3CCCC[C@@H]3C[C@@H]21,31.4
COc1cc(NC(C)=O)ccc1S[C@H]1CNCNC[C@H]2CCC[C@@H]21,27.9
O=S(=O)(N[C@H]1CCc2ccccc21)[C@H]1C[C@H]2CCCCN[C@@H]2CN1,20.6
CS[C@]1(C)C[C@H](CC(=O)N[C@@H]2CCCc3cnccc32)[C@@H](O)CN1,0.0